## Calculated enthalpies of homolysis (isolated molecules, 298.15 K, some bonds left out, from a machine-learned potential, ±0.6 kcal/mol)

### CSc1cccc(NC(=O)CC=O)c1

bond: radicals formed | enthalpy of homolysis (kcal/mol)
C-S: methyl radical, [CH3] + O=CCC(=O)Nc1cccc([S])c1 | 68.1
C-C: [CH2]C(=O)Nc1cccc(SC)c1 + formyl radical, [CH]=O | 80.0
C-C: CSc1cccc(N[C]=O)c1 + [CH2]C=O | 81.0
C-N: CSc1cccc([NH])c1 + O=[C]CC=O | 86.6
C-S: C[S] + O=CCC(=O)Nc1c[c]ccc1 | 86.9
C-H: CSc1cccc(NC(=O)[CH]C=O)c1 + hydrogen atom, [H] | 89.4
C-H: CSc1cccc(NC(=O)C[C]=O)c1 + hydrogen atom, [H] | 90.5
C-H: [CH2]Sc1cccc(NC(=O)CC=O)c1 + hydrogen atom, [H] | 94.3
N-H: CSc1cccc([N]C(=O)CC=O)c1 + hydrogen atom, [H] | 98.2
C-H: CSc1[c]c(NC(=O)CC=O)ccc1 + hydrogen atom, [H] | 112.0
C-H: CSc1c[c]cc(NC(=O)CC=O)c1 + hydrogen atom, [H] | 112.7
C-N: CSc1c[c]ccc1 + [NH]C(=O)CC=O | 113.1
C-H: CSc1[c]ccc(NC(=O)CC=O)c1 + hydrogen atom, [H] | 113.6
C-H: CSc1cc[c]c(NC(=O)CC=O)c1 + hydrogen atom, [H] | 114.2

### C=COC(Br)C=CC(=O)OC

C-O: C=C[O] + COC(=O)C=C[CH]Br | 49.3
C-Br: C=CO[CH]C=CC(=O)OC + bromine atom, [Br] | 50.9
C-H: C=CO[C](Br)C=CC(=O)OC + hydrogen atom, [H] | 83.6
C-O: C=COC(Br)C=CC([O])=O + methyl radical, [CH3] | 88.5
C-H: [CH2]OC(=O)C=CC(Br)OC=C + hydrogen atom, [H] | 99.1
C-O: vinyl radical, [CH]=C + COC(=O)C=CC([O])Br | 100.3
C-O: C=COC(Br)C=C[C]=O + methoxy radical, C[O] | 100.5
C-C: C=CO[CH]Br + [CH]=CC(=O)OC | 101.4
C-C: [CH]=CC(Br)OC=C + CO[C]=O | 106.3
C-H: C=[C]OC(Br)C=CC(=O)OC + hydrogen atom, [H] | 110.6
C-H: C=COC(Br)[C]=CC(=O)OC + hydrogen atom, [H] | 112.4
C-H: [CH]=COC(Br)C=CC(=O)OC + hydrogen atom, [H] | 112.9
C-H: C=COC(Br)C=[C]C(=O)OC + hydrogen atom, [H] | 113.1

### CS(=O)(=O)C(N)C(=O)NCCc1ccccc1

C-S: C[S](=O)=O + N[CH]C(=O)NCCc1ccccc1 | 56.4
C-C: [CH2]NC(=O)C(N)S(C)(=O)=O + benzyl radical, [CH2]c1ccccc1 | 72.8
C-C: CS(=O)(=O)[CH]N + O=[C]NCCc1ccccc1 | 80.2
C-H: CS(=O)(=O)[C](N)C(=O)NCCc1ccccc1 + hydrogen atom, [H] | 80.2
C-H: CS(=O)(=O)C(N)C(=O)NC[CH]c1ccccc1 + hydrogen atom, [H] | 88.7
C-N: CS(=O)(=O)[CH]C(=O)NCCc1ccccc1 + amino radical, [NH2] | 89.0
C-H: CS(=O)(=O)C(N)C(=O)N[CH]Cc1ccccc1 + hydrogen atom, [H] | 92.8
N-H: CS(=O)(=O)C([NH])C(=O)NCCc1ccccc1 + hydrogen atom, [H] | 101.2
C-N: CS(=O)(=O)C(N)C([NH])=O + [CH2]Cc1ccccc1 | 101.6
C-N: CS(=O)(=O)C(N)[C]=O + [NH]CCc1ccccc1 | 104.4
C-H: [CH2]S(=O)(=O)C(N)C(=O)NCCc1ccccc1 + hydrogen atom, [H] | 104.9
C-C: [CH2]CNC(=O)C(N)S(C)(=O)=O + phenyl radical, [c]1ccccc1 | 105.0
C-H: CS(=O)(=O)C(N)C(=O)NCCc1[c]cccc1 + hydrogen atom, [H] | 111.6
N-H: CS(=O)(=O)C(N)C(=O)[N]CCc1ccccc1 + hydrogen atom, [H] | 111.7
C-H: CS(=O)(=O)C(N)C(=O)NCCc1c[c]ccc1 + hydrogen atom, [H] | 112.8
C-H: CS(=O)(=O)C(N)C(=O)NCCc1cc[c]cc1 + hydrogen atom, [H] | 113.1

### C#CCC1C=C(O)C1

C-C: C#C[CH2] + OC1=C[CH]C1 | 73.1
O-H: C#CCC1C=C([O])C1 + hydrogen atom, [H] | 80.1
C-H: C#C[CH]C1C=C(O)C1 + hydrogen atom, [H] | 88.8
C-H: C#CCC1[CH]C(O)=C1 + hydrogen atom, [H] | 92.1
C-H: C#CC[C]1C=C(O)C1 + hydrogen atom, [H] | 94.5
C-O: C#CCC1C=[C]C1 + hydroxyl radical, [OH] | 113.9
C-H: C#CCC1[C]=C(O)C1 + hydrogen atom, [H] | 114.0
C-C: [C]#C + [CH2]C1C=C(O)C1 | 125.0
C-H: [C]#CCC1C=C(O)C1 + hydrogen atom, [H] | 133.2

### CCc1cc(C(F)(F)F)cc(OC(C)=O)n1

C-C: methyl radical, [CH3] + [CH2]c1cc(C(F)(F)F)cc(OC(C)=O)n1 | 79.2
C-O: CCc1cc(C(F)(F)F)cc([O])n1 + acetyl radical, C[C]=O | 80.9
C-H: C[CH]c1cc(C(F)(F)F)cc(OC(C)=O)n1 + hydrogen atom, [H] | 87.2
C-C: CCc1cc(C(F)(F)F)cc(O[C]=O)n1 + methyl radical, [CH3] | 92.7
C-O: CCc1cc(C(F)(F)F)c[c]n1 + CC([O])=O | 98.2
C-H: [CH2]C(=O)Oc1cc(C(F)(F)F)cc(CC)n1 + hydrogen atom, [H] | 98.6
C-C: ethyl radical, [CH2]C + CC(=O)Oc1cc(C(F)(F)F)c[c]n1 | 101.2
C-H: [CH2]Cc1cc(C(F)(F)F)cc(OC(C)=O)n1 + hydrogen atom, [H] | 102.1
C-C: CCc1c[c]cc(OC(C)=O)n1 + F[C](F)F | 108.5
C-H: CCc1[c]c(C(F)(F)F)cc(OC(C)=O)n1 + hydrogen atom, [H] | 115.3
C-H: CCc1cc(C(F)(F)F)[c]c(OC(C)=O)n1 + hydrogen atom, [H] | 115.5
C-F: CCc1cc([C](F)F)cc(OC(C)=O)n1 + fluorine atom, [F] | 117.9

### CCc1ccc2nc(C(N)=O)[nH]c2c1

C-C: methyl radical, [CH3] + [CH2]c1ccc2nc(C(N)=O)[nH]c2c1 | 77.0
C-H: C[CH]c1ccc2nc(C(N)=O)[nH]c2c1 + hydrogen atom, [H] | 86.6
C-H: [CH2]Cc1ccc2nc(C(N)=O)[nH]c2c1 + hydrogen atom, [H] | 101.7
C-C: ethyl radical, [CH2]C + NC(=O)c1nc2cc[c]cc2[nH]1 | 102.6
N-H: CCc1ccc2c(c1)[N]C(C(N)=O)=N2 + hydrogen atom, [H] | 105.1
C-N: CCc1ccc2nc([C]=O)[nH]c2c1 + amino radical, [NH2] | 106.4
C-C: CCc1ccc2n[c][nH]c2c1 + N[C]=O | 110.3
C-H: CCc1[c]cc2nc(C(N)=O)[nH]c2c1 + hydrogen atom, [H] | 112.9
C-H: CCc1[c]c2[nH]c(C(N)=O)nc2cc1 + hydrogen atom, [H] | 113.8
C-H: CCc1c[c]c2nc(C(N)=O)[nH]c2c1 + hydrogen atom, [H] | 114.4
N-H: CCc1ccc2nc(C([NH])=O)[nH]c2c1 + hydrogen atom, [H] | 116.2

### CC(C)(C)C=C=CO

C-C: methyl radical, [CH3] + C[C](C)C=C=CO | 73.4
C-C: tert-butyl radical, C[C](C)C + [CH]=C=CO | 74.6
O-H: CC(C)(C)C=C=C[O] + hydrogen atom, [H] | 83.9
C-O: [CH]=C=CC(C)(C)C + hydroxyl radical, [OH] | 84.7
C-H: CC(C)(C)[C]=C=CO + hydrogen atom, [H] | 85.9
C-H: CC(C)(C)C=C=[C]O + hydrogen atom, [H] | 97.4
C-H: [CH2]C(C)(C)C=C=CO + hydrogen atom, [H] | 102.2

### C=Cc1ncno1

C-H: [CH]=Cc1ncno1 + hydrogen atom, [H] | 113.1
C-H: C=Cc1n[c]no1 + hydrogen atom, [H] | 118.9
C-C: vinyl radical, [CH]=C + [c]1ncno1 | 125.8